One bond to hydrogen stretched or pressed, computed positions (Å) and forces (meV/Å, ±9). Atoms in the order of the SMILES, hydrogens last

molecule,bond,relaxed length (Å),length (Å),"force on H, away from its neighbour (meV/Å)",energy above the relaxed shape (meV)
COC/C(=C/C(C)(C)C)C1CC1,C11–H29,1.080,0.994,3848,151

## COC/C(=C/C(C)(C)C)C1CC1

Positions:
C1 0.382 2.822 -2.964
O2 -0.111 1.976 -1.953
C3 0.924 1.176 -1.404
C4 0.388 0.372 -0.258
C5 0.393 -0.966 -0.371
C6 -0.067 -2.027 0.610
C7 -1.483 -1.755 1.127
C8 -0.086 -3.366 -0.131
C9 0.912 -2.142 1.783
C10 -0.079 1.111 0.945
C11 0.045 2.608 1.071
C12 -1.309 1.992 0.900
H13 -0.456 3.401 -3.342
H14 1.145 3.503 -2.572
H15 0.821 2.245 -3.784
H16 1.328 0.510 -2.175
H17 1.738 1.829 -1.061
H18 0.786 -1.359 -1.305
H19 -1.815 -2.591 1.744
H20 -2.179 -1.647 0.295
H21 -1.538 -0.850 1.726
H22 -0.413 -4.166 0.533
H23 -0.768 -3.327 -0.980
H24 0.908 -3.618 -0.505
H25 0.964 -1.220 2.360
H26 0.601 -2.944 2.454
H27 1.916 -2.369 1.424
H28 0.046 0.579 1.875
H29 0.293 2.966 1.964
H30 0.436 3.159 0.230
H31 -1.779 2.112 -0.062
H32 -1.971 1.954 1.753

Forces:
C1 -1 11 5
O2 3 -7 9
C3 -7 22 -2
C4 -7 -20 -6
C5 17 2 -22
C6 -21 -12 -9
C7 0 -9 2
C8 13 16 7
C9 -5 2 5
C10 -23 -2 -19
C11 -897 -1292 -3358
C12 12 -35 -22
H13 6 -2 -2
H14 1 4 -2
H15 -2 -7 -2
H16 -3 2 0
H17 -2 -9 -6
H18 -4 1 9
H19 2 -4 4
H20 5 -2 -1
H21 -7 11 0
H22 2 -6 10
H23 -10 -2 -11
H24 2 2 -1
H25 4 -1 1
H26 -4 -3 4
H27 8 -1 -2
H28 1 7 -3
H29 947 1369 3469
H30 -21 -35 -47
H31 -9 -11 -8
H32 0 12 -1